**Computed geometry and vibrations (gas phase, Å, at the energy minimum)**

O=C(Nc1cnco1)N[C@H]1CCCc2ccccc2SC1, C15H17N3O2S:

Vibrational wavenumbers, cm⁻¹: 15, 30, 35, 52, 59, 86, 102, 110, 147, 184, 207, 244, 277, 292, 312, 373, 380, 401, 410, 413, 437, 450, 457, 482, 494, 503, 536, 581, 631, 665, 686, 706, 751, 763, 767, 771, 785, 822, 837, 852, 861, 877, 882, 891, 926, 938, 971, 975, 993, 1002, 1027, 1054, 1073, 1077, 1092, 1120, 1121, 1145, 1150, 1154, 1166, 1176, 1217, 1226, 1230, 1251, 1277, 1279, 1287, 1297, 1301, 1334, 1340, 1354, 1377, 1389, 1401, 1409, 1444, 1466, 1474, 1481, 1488, 1491, 1509, 1546, 1551, 1614, 1637, 1677, 1776, 3022, 3030, 3041, 3044, 3070, 3078, 3092, 3097, 3110, 3168, 3186, 3195, 3208, 3276, 3280, 3609, 3614
Zero-point energy: 807.6 kJ/mol
Entropy at 298.15 K (vibrations below 60 cm^-1 counted as 60): 583.9 J/(mol K)
Rotational constants (GHz): 0.597, 0.144, 0.139

38
O=C(Nc1cnco1)N[C@H]1CCCc2ccccc2SC1
H 0.048 -0.475 0.366
C -1.358 1.130 -0.010
C -1.782 -2.441 2.448
O 3.336 3.396 -0.261
H -0.094 -5.136 1.278
C -1.706 -2.410 0.052
C 2.938 3.287 -2.424
C -1.055 -3.624 2.468
O 2.412 -0.734 -0.230
N 0.987 0.976 -0.715
C -2.892 -0.515 1.293
H -3.496 -0.521 2.202
C -0.548 -0.644 -1.677
H 0.897 1.826 -1.247
H -3.577 -0.463 0.446
C -0.657 -4.214 1.274
C -2.121 -1.810 1.249
C -2.026 0.752 1.313
H -2.097 -1.991 3.382
C 3.187 2.534 -1.329
S -2.050 -1.647 -1.513
H -1.261 0.656 2.087
H -2.669 1.583 1.610
C 3.170 4.617 -0.804
H -2.117 1.177 -0.795
C -0.217 0.200 -0.447
H -0.951 2.137 0.104
H -0.737 0.007 -2.533
H -0.806 -4.087 3.412
H 2.778 2.952 -3.433
C 2.211 0.388 -0.649
H 3.258 5.459 -0.141
N 3.272 1.174 -1.111
H 4.169 0.773 -0.890
H 0.300 -1.289 -1.905
C -0.988 -3.606 0.070
H -0.686 -4.047 -0.870
N 2.926 4.629 -2.071

O=C(Nc1cnco1)Nc1nnco1, C6H5N5O3:

Vibrational wavenumbers, cm⁻¹: 41, 56, 88, 99, 109, 196, 294, 299, 325, 362, 448, 470, 612, 623, 640, 658, 674, 738, 758, 817, 820, 828, 836, 844, 931, 959, 998, 1007, 1042, 1075, 1106, 1112, 1127, 1239, 1248, 1272, 1292, 1322, 1376, 1534, 1565, 1576, 1623, 1658, 1675, 1796, 3293, 3308, 3319, 3435, 3648
Zero-point energy: 342.0 kJ/mol
Entropy at 298.15 K (vibrations below 60 cm^-1 counted as 60): 444.0 J/(mol K)
Rotational constants (GHz): 1.871, 0.360, 0.302

19
O=C(Nc1cnco1)Nc1nnco1
O 3.018 -1.125 -1.617
C -3.568 0.500 1.542
H -4.501 -0.023 1.643
N -3.248 1.669 1.962
C 0.723 1.038 0.222
O -2.576 -0.155 0.874
C 2.712 -2.370 -2.096
C -1.543 0.726 0.898
H 2.635 1.022 -0.468
C -1.924 1.845 1.554
H 3.478 -2.906 -2.623
N 1.512 -2.733 -1.840
N 0.930 -1.670 -1.131
H -1.358 2.733 1.755
N 1.809 0.449 -0.445
C 1.856 -0.772 -1.036
N -0.397 0.274 0.271
H -0.400 -0.646 -0.163
O 0.839 2.144 0.696

O=C(Nc1cnco1)c1cccc2ccncc12, C13H9N3O2:

Vibrational wavenumbers, cm⁻¹: 30, 50, 63, 88, 130, 173, 181, 205, 244, 322, 350, 374, 395, 439, 469, 480, 520, 524, 580, 647, 653, 670, 680, 737, 760, 768, 809, 815, 825, 838, 841, 853, 909, 930, 938, 958, 993, 1001, 1006, 1021, 1074, 1084, 1104, 1120, 1159, 1193, 1208, 1241, 1244, 1262, 1284, 1308, 1344, 1357, 1406, 1426, 1474, 1478, 1531, 1558, 1568, 1619, 1630, 1658, 1664, 1746, 3180, 3182, 3186, 3199, 3205, 3207, 3292, 3321, 3642
Zero-point energy: 528.9 kJ/mol
Entropy at 298.15 K (vibrations below 60 cm^-1 counted as 60): 491.1 J/(mol K)
Rotational constants (GHz): 1.077, 0.218, 0.189

27
O=C(Nc1cnco1)c1cccc2ccncc12
C -1.066 -2.854 2.996
C -2.944 0.580 0.191
H -1.504 1.733 -0.926
H -3.164 -2.488 2.880
H -4.132 -0.692 1.428
C -0.717 -0.803 1.209
C -2.029 -1.143 1.616
C -0.541 0.247 0.261
C 0.829 0.666 -0.165
C 0.357 -1.561 1.755
N 0.947 0.919 -1.508
O 1.767 0.796 0.597
H 1.372 -1.322 1.472
N 0.200 -2.547 2.609
N 4.136 1.994 -2.775
H -1.152 -3.668 3.703
H 3.770 1.606 -0.662
C 3.379 1.629 -1.659
C -1.639 0.914 -0.232
H 3.513 2.084 -4.809
H 0.187 0.691 -2.125
H -3.786 1.132 -0.199
C 2.132 1.330 -2.089
C -2.178 -2.201 2.542
C 3.330 1.895 -3.768
C -3.136 -0.429 1.096
O 2.069 1.492 -3.437